**Calculated isomers (isolated molecules, 298.15 K)**

**C18H24N2O3S (±0.04 eV)**

isomer,ΔH relative to the lowest isomer listed (eV)
OC[C@H](O)Cc1ocnc1CCCc1cnc2c(c1)CCSCC2,0.000
COCC(C)(C)N(Cc1ccc(C(=O)OC)c(C)c1)c1nccs1,0.370
CO[C@H]1COc2ccccc2[C@H](NC(=O)[C@@H]2C[C@H]3NCSC[C@H]32)C1,0.954
O=C(N[C@H]1CCCSO[C@H]1/C=N/O)[C@H]1CCCCc2ccccc21,1.304

**C13H14N2O (±0.011 eV)**

isomer,ΔH relative to the lowest isomer listed (eV)
N#Cc1ccc([C@H]2CC[C@@H](C(N)=O)C2)cc1,0.000
N#Cc1ccc([C@H]2CC[C@H](C(N)=O)C2)cc1,0.055

**C10H7FN2O (±0.01 eV)**

isomer,ΔH relative to the lowest isomer listed (eV)
N#C[C@H]1NC(=O)[C@@H]1c1ccc(F)cc1,0.000
N#C[C@H]1NC(=O)[C@H]1c1ccc(F)cc1,0.026

**C9H18N2OS (±0.01 eV)**

isomer,ΔH relative to the lowest isomer listed (eV)
CC(=O)N[C@H]1CCCCSC[C@H]1N,0.000
CC(=O)N[C@H]1CCCCSC[C@@H]1N,0.112

**C5H4N6O (±0.01 eV)**

isomer,ΔH relative to the lowest isomer listed (eV)
c1c[nH]c(/N=N/c2ncno2)n1,0.000
c1c[nH]c(/N=N\c2ncno2)n1,0.371

**C11H12F2O (±0.03 eV)**

isomer,ΔH relative to the lowest isomer listed (eV)
CC(=O)C[C@H](c1ccccc1)C(F)F,0.000
CC(=O)C[C@H](F)Cc1ccc(F)cc1,0.182
O=CC[C@H](CF)Cc1ccc(F)cc1,0.599
COC/C=C/c1cccc(C(F)F)c1,1.262

**C20H26O (±0.013 eV)**

isomer,ΔH relative to the lowest isomer listed (eV)
O=C(c1ccccc1)[C@H]1C[C@@H]2CCCC[C@]23CCCC[C@H]13,0.000
O=C(c1ccccc1)[C@H]1C[C@H]2CCCC[C@]23CCCC[C@@H]13,0.106
O=C(c1ccccc1)[C@H]1C[C@H]2CCCC[C@@]23CCCC[C@@H]13,0.114
O=C(c1ccccc1)[C@H]1C[C@H]2CCCC[C@@]23CCCC[C@H]13,0.848

**C14H15F3O (±0.012 eV)**

isomer,ΔH relative to the lowest isomer listed (eV)
FC(F)(F)c1ccc(CO/C=C/C2CCC2)cc1,0.000
FC(F)(F)c1ccc(CO/C=C\C2CCC2)cc1,0.040